## Calculated bond dissociation enthalpy by substituent (isolated molecules, 298.15 K, ±2 kJ/mol)

substituent	molecule	product	bond dissociation enthalpy (kJ/mol)
chloro	CSCCCCCCl	CSC[CH]CCCCl + [H]	404.5
ethyl	CCCCCCCSC	CCCCC[CH]CSC + [H]	405.9
benzyl	CSCCCCCCc1ccccc1	CSC[CH]CCCCc1ccccc1 + [H]	406.1
ethynyl	C#CCCCCCSC	C#CCCC[CH]CSC + [H]	406.5
amino	CSCCCCCN	CSC[CH]CCCN + [H]	406.8
methylsulfonyl	CSCCCCCS(C)(=O)=O	CSC[CH]CCCS(C)(=O)=O + [H]	407.0
mercapto	CSCCCCCS	CSC[CH]CCCS + [H]	407.2
isopropyl	CSCCCCCC(C)C	CSC[CH]CCCC(C)C + [H]	407.5
vinyl	C=CCCCCCSC	C=CCCC[CH]CSC + [H]	407.6
H	CCCCCSC	CCC[CH]CSC + [H]	407.7
phenyl	CSCCCCCc1ccccc1	CSC[CH]CCCc1ccccc1 + [H]	407.7
methylthio	CSCCCCCSC	CSC[CH]CCCSC + [H]	407.9
acetamido	CSCCCCCNC(C)=O	CSC[CH]CCCNC(C)=O + [H]	408.2
cyano	CSCCCCCC#N	CSC[CH]CCCC#N + [H]	408.5
cyclopropyl	CSCCCCCC1CC1	CSC[CH]CCCC1CC1 + [H]	408.6
acetoxy	CSCCCCCOC(C)=O	CSC[CH]CCCOC(C)=O + [H]	409.0
acetyl	CSCCCCCC(C)=O	CSC[CH]CCCC(C)=O + [H]	409.3
aminomethyl	CSCCCCCCN	CSC[CH]CCCCN + [H]	409.3
carbamoyl	CSCCCCCC(N)=O	CSC[CH]CCCC(N)=O + [H]	410.1
hydroxy	CSCCCCCO	CSC[CH]CCCO + [H]	410.1